# Computed reaction enthalpies from bond strengths (gas phase, 298.15 K, bond dissociation enthalpies in kJ/mol, from a machine-learned potential, ±2 kJ/mol)

NC(S)C(=O)OCCl + ClCl (chlorine) → Cl (hydrogen chloride) + NC(S)(Cl)C(=O)OCCl
Broken: H-C in NC(S)C(=O)OCCl 327.1, Cl-Cl in ClCl (chlorine) 242.0
Formed: H-Cl in Cl (hydrogen chloride) 431.1, C-Cl in NC(S)(Cl)C(=O)OCCl 252.9
ΔH = 569.1 - 684.0 = -114.9 kJ/mol